## Computed electron affinities of radicals (gas phase, 298.15 K, from a machine-learned potential, ±0.02 eV)

radical                           anion                              electron affinity (eV)
O=C(Oc1cncnc1)C1CC[N]C1           O=C(Oc1cncnc1)C1CC[N-]C1           1.349
CS[CH]C(=O)OCN                    CS[CH-]C(=O)OCN                    1.789
CCC1C[C](C=O)OC1=O                CCC1C[C-](C=O)OC1=O                1.887
C=CCNC(=O)[C](CC=O)Cc1ccccc1      C=CCNC(=O)[C-](CC=O)Cc1ccccc1      1.980
CC[C]1CC(C=O)OC1=O                CC[C-]1CC(C=O)OC1=O                2.017
C#CC1CCC(C(F)(F)F)[C](C(N)=O)C1   C#CC1CCC(C(F)(F)F)[C-](C(N)=O)C1   2.025
[CH2]C(=O)c1cc(C(C)(C)C)on1       [CH2-]C(=O)c1cc(C(C)(C)C)on1       2.141
COCC=CC=CC[O]                     COCC=CC=CC[O-]                     2.204
O=C(Oc1cncnc1)[C]1CCNC1           O=C(Oc1cncnc1)[C-]1CCNC1           2.236
CN(C)c1cnc([O])cn1                CN(C)c1cnc([O-])cn1                2.383
C=CCNC(=O)C([CH]C=O)Cc1ccccc1     C=CCNC(=O)C([CH-]C=O)Cc1ccccc1     2.593
FC(F)C[N]c1ncsn1                  FC(F)C[N-]c1ncsn1                  2.612
C=CC[N]C(=O)C(CC=O)Cc1ccccc1      C=CC[N-]C(=O)C(CC=O)Cc1ccccc1      3.129
C#CC1CCC(C(F)(F)F)C(C([NH])=O)C1  C#CC1CCC(C(F)(F)F)C(C([NH-])=O)C1  3.220
[C]#CC1CCC(C(F)(F)F)C(C(N)=O)C1   [C-]#CC1CCC(C(F)(F)F)C(C(N)=O)C1   3.538
[C]#CC=C[N+](=O)[O-]              [C-]#CC=C[N+](=O)[O-]              4.087